## Calculated vibrations (isolated molecules, harmonic)

### C[C@@](Cl)(OC(=O)c1nnon1)[C@@H](C=O)CCO, C8H10ClN3O5

Harmonic vibrations (cm^-1): 25, 35, 52, 74, 82, 103, 112, 120, 159, 190, 207, 237, 264, 274, 288, 303, 307, 332, 376, 403, 429, 493, 509, 568, 606, 641, 657, 685, 744, 802, 831, 856, 870, 912, 929, 958, 965, 1022, 1041, 1046, 1087, 1092, 1116, 1124, 1137, 1197, 1205, 1234, 1284, 1335, 1353, 1354, 1389, 1402, 1418, 1426, 1429, 1483, 1486, 1493, 1499, 1520, 1556, 1770, 1822, 2965, 3038, 3052, 3068, 3094, 3107, 3115, 3157, 3168, 3823
Zero-point energy: 510 kJ/mol
Entropy at 298.15 K (vibrations below 60 cm^-1 counted as 60): 556.1 J/(mol K)
Rotational constants (GHz): 0.755, 0.243, 0.223

### C[C@@](Cl)(OC(=O)c1nnon1)[C@H](C=O)CCO, C8H10ClN3O5

Harmonic vibrations (cm^-1): 34, 39, 44, 64, 105, 112, 139, 152, 167, 211, 221, 240, 257, 274, 285, 298, 319, 346, 355, 387, 424, 480, 515, 554, 635, 649, 652, 687, 701, 794, 802, 852, 857, 911, 938, 963, 970, 1022, 1040, 1045, 1085, 1096, 1106, 1121, 1141, 1196, 1216, 1252, 1262, 1321, 1336, 1360, 1384, 1401, 1420, 1427, 1436, 1470, 1481, 1490, 1504, 1524, 1578, 1771, 1833, 2996, 3038, 3047, 3065, 3086, 3100, 3126, 3152, 3162, 3842
Zero-point energy: 511 kJ/mol
Entropy at 298.15 K (vibrations below 60 cm^-1 counted as 60): 548.6 J/(mol K)
Rotational constants (GHz): 0.805, 0.289, 0.252

### C[C@@H](Cl)[C@@H](N)C1(OC(=O)[C@@H]2CO[C@@H](C#N)C2)CC1, C12H17ClN2O3

Harmonic vibrations (cm^-1): 19, 29, 31, 39, 86, 105, 123, 145, 151, 185, 212, 222, 245, 249, 289, 305, 313, 335, 341, 361, 374, 406, 439, 485, 522, 554, 572, 652, 697, 722, 759, 762, 779, 796, 850, 857, 863, 904, 930, 948, 954, 961, 972, 1009, 1018, 1036, 1046, 1065, 1082, 1083, 1089, 1107, 1123, 1133, 1142, 1191, 1196, 1217, 1223, 1248, 1252, 1282, 1299, 1301, 1313, 1321, 1325, 1365, 1372, 1396, 1406, 1411, 1444, 1466, 1496, 1499, 1510, 1516, 1525, 1656, 1800, 2284, 2985, 3042, 3043, 3091, 3107, 3114, 3121, 3126, 3127, 3140, 3154, 3154, 3162, 3249, 3260, 3510, 3605
Zero-point energy: 752 kJ/mol
Entropy at 298.15 K (vibrations below 60 cm^-1 counted as 60): 573.6 J/(mol K)
Rotational constants (GHz): 0.670, 0.204, 0.186

### C[C@@H](Cl)[C@@H](N)C1(OC(=O)[C@@H]2CO[C@H](C#N)C2)CC1, C12H17ClN2O3

Harmonic vibrations (cm^-1): 19, 29, 41, 50, 78, 94, 123, 134, 159, 182, 206, 228, 244, 257, 281, 288, 314, 330, 352, 356, 371, 427, 469, 502, 521, 556, 588, 646, 668, 705, 751, 770, 799, 813, 858, 861, 866, 906, 914, 933, 958, 963, 972, 993, 1000, 1013, 1038, 1060, 1074, 1078, 1092, 1108, 1115, 1132, 1165, 1195, 1206, 1216, 1229, 1242, 1248, 1259, 1304, 1306, 1315, 1330, 1361, 1369, 1377, 1387, 1397, 1421, 1434, 1463, 1490, 1493, 1504, 1511, 1532, 1645, 1801, 2283, 2976, 3056, 3072, 3080, 3089, 3104, 3105, 3136, 3139, 3145, 3152, 3154, 3162, 3240, 3256, 3506, 3597
Zero-point energy: 752 kJ/mol
Entropy at 298.15 K (vibrations below 60 cm^-1 counted as 60): 573.9 J/(mol K)
Rotational constants (GHz): 0.800, 0.218, 0.202

### C[C@@H](Cl)[C@H](N)C1(OC(=O)[C@@H]2CO[C@H](C#N)C2)CC1, C12H17ClN2O3

Harmonic vibrations (cm^-1): 20, 29, 56, 67, 80, 102, 108, 130, 166, 180, 197, 233, 244, 270, 288, 296, 304, 312, 340, 369, 395, 414, 470, 487, 541, 553, 584, 613, 680, 721, 731, 760, 766, 788, 851, 857, 868, 893, 936, 946, 950, 976, 994, 997, 1007, 1017, 1034, 1059, 1064, 1080, 1084, 1105, 1126, 1132, 1157, 1192, 1206, 1210, 1221, 1248, 1250, 1261, 1284, 1307, 1328, 1334, 1355, 1362, 1366, 1375, 1397, 1414, 1432, 1448, 1489, 1491, 1504, 1508, 1530, 1661, 1795, 2281, 3046, 3060, 3065, 3081, 3095, 3122, 3126, 3135, 3145, 3146, 3155, 3157, 3163, 3251, 3262, 3500, 3601
Zero-point energy: 752 kJ/mol
Entropy at 298.15 K (vibrations below 60 cm^-1 counted as 60): 572.7 J/(mol K)
Rotational constants (GHz): 0.583, 0.293, 0.250

### C[C@@H](Cl)[C@H](O)Cc1ccc([C@H](C)C(C)(C)C)cc1, C16H25ClO

Harmonic vibrations (cm^-1): 19, 28, 38, 48, 76, 89, 113, 171, 192, 216, 225, 232, 244, 254, 266, 271, 291, 298, 313, 341, 351, 365, 376, 387, 394, 402, 419, 448, 513, 519, 557, 573, 624, 649, 690, 708, 759, 787, 815, 843, 858, 867, 892, 949, 951, 959, 964, 969, 988, 999, 1002, 1021, 1040, 1051, 1056, 1081, 1088, 1099, 1123, 1139, 1143, 1196, 1206, 1216, 1231, 1239, 1251, 1263, 1279, 1294, 1313, 1336, 1344, 1352, 1353, 1376, 1392, 1399, 1401, 1411, 1416, 1427, 1429, 1454, 1485, 1491, 1492, 1494, 1496, 1503, 1506, 1508, 1516, 1519, 1527, 1553, 1618, 1663, 3009, 3023, 3026, 3032, 3042, 3047, 3047, 3054, 3094, 3098, 3102, 3104, 3107, 3110, 3113, 3115, 3120, 3126, 3131, 3152, 3159, 3169, 3177, 3194, 3788
Zero-point energy: 994 kJ/mol
Entropy at 298.15 K (vibrations below 60 cm^-1 counted as 60): 599.1 J/(mol K)
Rotational constants (GHz): 0.734, 0.169, 0.162